## Conformers of C[C@H]1CCCN[C@]1(/N=N/[C@@H]1CCC[C@H]1C(F)F)[Si](C)(C)CC#N, calculated (gas phase, atoms numbered as in the SMILES, hydrogens last, machine-learned potential, ±0.1 kcal/mol)

conformer	shape	energy above the lowest (kcal/mol)
1	N6-C7-N8-N9 -104°; N8-N9-C10-C11 -109°; C13-C14-C15-F16 61°; N6-C7-Si18-C19 174°; C7-Si18-C21-C22 105°; C1 on C2 equatorial; N8 on C7 axial; Si18 on C7 equatorial	0.00
2	N6-C7-N8-N9 -97°; N8-N9-C10-C11 -118°; C13-C14-C15-F16 -178°; N6-C7-Si18-C19 28°; C7-Si18-C21-C22 55°; C1 on C2 equatorial; N8 on C7 axial; Si18 on C7 equatorial	1.41
3	N6-C7-N8-N9 -21°; N8-N9-C10-C11 136°; C13-C14-C15-F16 55°; N6-C7-Si18-C19 -85°; C7-Si18-C21-C22 -81°; C1 on C2 equatorial; N8 on C7 axial; Si18 on C7 equatorial	2.61
4	N6-C7-N8-N9 138°; N8-N9-C10-C11 -116°; C13-C14-C15-F16 176°; N6-C7-Si18-C19 -85°; C7-Si18-C21-C22 -80°; C1 on C2 equatorial; N8 on C7 axial; Si18 on C7 equatorial	3.71
5	N6-C7-N8-N9 -16°; N8-N9-C10-C11 56°; C13-C14-C15-F16 -178°; N6-C7-Si18-C19 172°; C7-Si18-C21-C22 110°; C1 on C2 equatorial; N8 on C7 axial; Si18 on C7 equatorial	3.97